## Computed conformers (gas phase, atoms numbered as in the SMILES, hydrogens last, ±0.4 kJ/mol)

### CN[C@]1(O)C[C@H](C)O[C@H]([C@H](O)[C@H]2[C@H](N)[C@@H]3CC[C@@H]32)C1

conformer,shape,ΔE (kJ/mol)
1,C1-N2-C3-O4 72°; N2-C3-O4-H24 48°; O8-C9-C10-O11 178°; C9-C10-O11-H33 -142°; C9-C10-C12-C13 175°; N2 on C3 equatorial; O4 on C3 axial; C7 on C6 equatorial; C10 on C9 equatorial; hydrogen bond O11-H···N14 2.27 Å,0.00
2,C1-N2-C3-O4 -73°; N2-C3-O4-H24 -43°; O8-C9-C10-O11 57°; C9-C10-O11-H33 -43°; C9-C10-C12-C13 175°; N2 on C3 equatorial; O4 on C3 axial; C7 on C6 equatorial; C10 on C9 equatorial; hydrogen bond O11-H···O8 2.16 Å,3.04
3,C1-N2-C3-O4 -55°; N2-C3-O4-H24 -64°; O8-C9-C10-O11 -59°; C9-C10-O11-H33 49°; C9-C10-C12-C13 80°; N2 on C3 equatorial; O4 on C3 axial; C7 on C6 equatorial; C10 on C9 equatorial; hydrogen bond O11-H···O8 2.23 Å,3.70
4,C1-N2-C3-O4 72°; N2-C3-O4-H24 44°; O8-C9-C10-O11 58°; C9-C10-O11-H33 -44°; C9-C10-C12-C13 70°; N2 on C3 equatorial; O4 on C3 axial; C7 on C6 equatorial; C10 on C9 equatorial; hydrogen bond O11-H···O8 2.22 Å,3.92
5,C1-N2-C3-O4 -62°; N2-C3-O4-H24 72°; O8-C9-C10-O11 60°; C9-C10-O11-H33 -46°; C9-C10-C12-C13 71°; N2 on C3 equatorial; O4 on C3 axial; C7 on C6 equatorial; C10 on C9 equatorial; hydrogen bond O11-H···O8 2.24 Å,6.91

### CO[C@](O)(Cc1ccc(C#N)cc1)C1CCC1

conformer,shape,ΔE (kJ/mol)
1,C1-O2-C3-O4 -63°; O2-C3-O4-H21 -62°; O2-C3-C5-C6 65°; C3-C5-C6-C7 95°; O2-C3-C14-C15 -80°,0.00
2,C1-O2-C3-O4 -68°; O2-C3-O4-H21 -59°; O2-C3-C5-C6 -70°; C3-C5-C6-C7 -113°; O2-C3-C14-C15 -81°,2.31
3,C1-O2-C3-O4 53°; O2-C3-O4-H21 68°; O2-C3-C5-C6 -69°; C3-C5-C6-C7 70°; O2-C3-C14-C15 -63°,3.22
4,C1-O2-C3-O4 61°; O2-C3-O4-H21 63°; O2-C3-C5-C6 -168°; C3-C5-C6-C7 -72°; O2-C3-C14-C15 -163°,3.98
5,C1-O2-C3-O4 54°; O2-C3-O4-H21 61°; O2-C3-C5-C6 -66°; C3-C5-C6-C7 -113°; O2-C3-C14-C15 -176°,4.35

### NN[C@H](C=O)C(=O)O

conformer,shape,ΔE (kJ/mol)
1,H9-N1-N2-C3 84°; N1-N2-C3-C4 65°; N2-C3-C4-O5 -164°; N2-C3-C6-O7 -22°; C3-C6-O8-H14 -12°; hydrogen bond O8-H···O5 1.79 Å,0.00
2,H9-N1-N2-C3 162°; N1-N2-C3-C4 64°; N2-C3-C4-O5 5°; N2-C3-C6-O7 -156°; C3-C6-O8-H14 4°,2.36
3,H9-N1-N2-C3 92°; N1-N2-C3-C4 -126°; N2-C3-C4-O5 9°; N2-C3-C6-O7 -178°; C3-C6-O8-H14 -1°; hydrogen bond N2-H···O5 2.15 Å,7.59
4,H9-N1-N2-C3 79°; N1-N2-C3-C4 -164°; N2-C3-C4-O5 24°; N2-C3-C6-O7 147°; C3-C6-O8-H14 -1°,11.83
5,H9-N1-N2-C3 -89°; N1-N2-C3-C4 -79°; N2-C3-C4-O5 -165°; N2-C3-C6-O7 -23°; C3-C6-O8-H14 -10°; hydrogen bond O8-H···O5 1.81 Å,12.78

### C1=C[C@H](Cc2ccccc2)C1

conformer,shape,ΔE (kJ/mol)
1,C2-C3-C4-C5 71°; C3-C4-C5-C6 -93°,0.00
2,C2-C3-C4-C5 -172°; C3-C4-C5-C6 100°,0.27
3,C2-C3-C4-C5 -52°; C3-C4-C5-C6 -98°,3.00

### C#CCC#CCC(F)(F)F

conformer,shape,ΔE (kJ/mol)
1,C5-C6-C7-F8 -60°,0.00
2,C5-C6-C7-F8 61°,0.04
3,C5-C6-C7-F8 61°,0.22

### C[P@](C[N+](=O)[O-])c1cn[nH]c1

conformer,shape,ΔE (kJ/mol)
1,C1-P2-C3-N4 -61°; P2-C3-N4-O5 -99°; C1-P2-C7-C8 -148°,0.00
2,C1-P2-C3-N4 -58°; P2-C3-N4-O5 -98°; C1-P2-C7-C8 34°,1.95
3,C1-P2-C3-N4 81°; P2-C3-N4-O5 -79°; C1-P2-C7-C8 39°,8.89
4,C1-P2-C3-N4 170°; P2-C3-N4-O5 -102°; C1-P2-C7-C8 12°,11.28
5,C1-P2-C3-N4 83°; P2-C3-N4-O5 -76°; C1-P2-C7-C8 -166°,11.86